## Vibrations, calculated (gas phase, harmonic)

### CC#C/C(=C\Br)C1CC1, C8H9Br

Vibrational wavenumbers, cm⁻¹: 16, 49, 62, 110, 145, 173, 226, 282, 328, 374, 412, 515, 636, 646, 760, 792, 810, 844, 884, 951, 1011, 1054, 1054, 1056, 1084, 1118, 1134, 1192, 1203, 1234, 1311, 1414, 1421, 1472, 1490, 1490, 1515, 1636, 2298, 3048, 3122, 3126, 3148, 3155, 3160, 3235, 3237, 3249
Zero-point energy: 89.6 kcal/mol
Entropy at 298.15 K (vibrations below 60 cm^-1 counted as 60): 436.2 J/(mol K)
Rotational constants (GHz): 1.103, 0.771, 0.469

### C#Cc1cccc(N)n1, C7H6N2

Vibrational wavenumbers, cm⁻¹: 131, 142, 204, 359, 363, 387, 456, 486, 539, 553, 575, 640, 660, 681, 726, 743, 814, 884, 961, 998, 1000, 1089, 1127, 1179, 1247, 1304, 1360, 1472, 1495, 1623, 1630, 1656, 2170, 3189, 3204, 3225, 3463, 3583, 3701
Zero-point energy: 71.5 kcal/mol
Entropy at 298.15 K (vibrations below 60 cm^-1 counted as 60): 358.5 J/(mol K)
Rotational constants (GHz): 3.384, 1.283, 0.931

### O=C(NCS)NCC1CC1, C6H12N2OS

Vibrational wavenumbers, cm⁻¹: 26, 52, 77, 96, 112, 186, 241, 290, 297, 345, 373, 414, 469, 541, 570, 683, 714, 776, 785, 804, 833, 847, 918, 945, 978, 1042, 1052, 1071, 1081, 1105, 1143, 1180, 1192, 1205, 1225, 1237, 1285, 1297, 1332, 1361, 1441, 1464, 1474, 1502, 1516, 1524, 1556, 1759, 2704, 3012, 3103, 3111, 3140, 3151, 3169, 3173, 3230, 3245, 3600, 3615
Zero-point energy: 115.3 kcal/mol
Entropy at 298.15 K (vibrations below 60 cm^-1 counted as 60): 444.5 J/(mol K)
Rotational constants (GHz): 3.783, 0.387, 0.379

### ClCC[C@H](Cl)c1ccncc1, C8H9Cl2N

Vibrational wavenumbers, cm⁻¹: 37, 47, 102, 115, 182, 210, 257, 315, 382, 395, 448, 556, 576, 674, 694, 735, 762, 820, 851, 881, 887, 974, 984, 1005, 1008, 1038, 1091, 1099, 1112, 1174, 1219, 1228, 1241, 1261, 1285, 1326, 1354, 1378, 1390, 1446, 1478, 1493, 1531, 1612, 1646, 3047, 3094, 3108, 3124, 3159, 3175, 3176, 3196, 3199
Zero-point energy: 98.0 kcal/mol
Entropy at 298.15 K (vibrations below 60 cm^-1 counted as 60): 429.5 J/(mol K)
Rotational constants (GHz): 0.952, 0.641, 0.444